**Electron affinities of radicals (computed, gas phase, 298.15 K, from a machine-learned potential, ±0.5 kcal/mol)**

radical	anion	electron affinity (kcal/mol)
OCN1CCOC([S])C1	OCN1CCOC([S-])C1	54.9
[O]CN1CCOC(S)C1	[O-]CN1CCOC(S)C1	57.0